# Proton affinities (computed, isolated molecules, 298.15 K, from a machine-learned potential, ±0.02 eV)

## CC(C)c1cccc(NCC2CC2)c1

ion formed,atom,proton affinity (eV)
CC(C)c1cccc([NH2+]CC2CC2)c1,N,9.775

## CC(=O)C1CCC1 (acetylcyclobutane)

ion formed,atom,proton affinity (eV)
CC(=[OH+])C1CCC1,O,8.737

## CC[Si](C)(C)CC(C)(CN)c1nnc[nH]1

ion formed,atom,proton affinity (eV)
CC[Si](C)(C)CC(C)(CN)c1[nH]cn[nH+]1,N,10.235
CC[Si](C)(C)CC(C)(CN)c1n[nH+]c[nH]1,N,10.167
CC[Si](C)(C)CC(C)(C[NH3+])c1nnc[nH]1,N,10.047

## C=CC(O)C1CCC1

ion formed,atom,proton affinity (eV)
C=CC([OH2+])C1CCC1,O,8.444

## Nc1csc(C(=O)O)n1

ion formed,atom,proton affinity (eV)
Nc1csc(C(=O)O)[nH+]1,N,9.328
Nc1csc(C(O)=[OH+])n1,O,8.794
[NH3+]c1csc(C(=O)O)n1,N,8.719
Nc1csc(C(=O)[OH2+])n1,O,7.872

## NC(=O)N(C#CS)c1cc(CCF)ns1

ion formed,atom,proton affinity (eV)
NC(=O)N(C#CS)c1cc(CCF)[nH+]s1,N,10.015
NC(=[OH+])N(C#CS)c1cc(CCF)ns1,O,8.927
NC(=O)N(C#C[SH2+])c1cc(CCF)ns1,S,7.646

## CC(=O)OC=C=CCC1CC1

ion formed,atom,proton affinity (eV)
CC(=[OH+])OC=C=CCC1CC1,O,8.871
CC(=O)[OH+]C=C=CCC1CC1,O,7.946

## CCc1ccc(S(C)(=O)=O)cn1

ion formed,atom,proton affinity (eV)
CCc1ccc(S(C)(=O)=O)c[nH+]1,N,9.500
CCc1ccc(S(C)(=O)=[OH+])cn1,O,8.483

## CS(=O)(=O)C1CCN(C(F)(F)F)C1

ion formed,atom,proton affinity (eV)
CS(=O)(=O)C1CC[NH+](C(F)(F)F)C1,N,9.063

## COC(=O)C(COc1ccccc1)N=O

ion formed,atom,proton affinity (eV)
COC(=[OH+])C(COc1ccccc1)N=O,O,8.873
C[OH+]C(=O)C(COc1ccccc1)N=O,O,7.884